# Reaction thermochemistry (computed, gas phase, 298.15 K, from a machine-learned potential, ±0.6 kcal/mol)

reaction,reaction enthalpy (kcal/mol),ΔG (kcal/mol)
O=C(O)NC(F)(F)F + O ⇌ NC(F)(F)F + O=C(O)O,-1.8,-2.2
O=C(O)NC(F)(F)F + CO ⇌ COC(=O)NC(F)(F)F + O,-5.0,-3.8
O=C(O)NC(F)(F)F + CN ⇌ CNC(=O)NC(F)(F)F + O,-7.2,-6.2
CN=CC=CC(C)(C)C + ClCl ⇌ CC(C)(C)C=CC=NCCl + Cl,-28.2,-27.6
CN=CC=CC(C)(C)C + [H][H] ⇌ CNCC=CC(C)(C)C,-15.6,-7.1
CN=CC=CC(C)(C)C + C ⇌ CC + CN=CC=CC(C)C,5.2,4.0
CN=CC=CC(C)(C)C + C=CC=C ⇌ CN=CC1CC=CCC1C(C)(C)C,-31.4,-16.1
CN=NCC1CC1 + [H][H] ⇌ CCCCN=NC,-36.2,-28.6
CN=NCC1CC1 + ClCl ⇌ ClCN=NCC1CC1 + Cl,-26.6,-26.0
CN=NCC1CC1 + C ⇌ CC1CC1 + CN=NC,4.1,2.7
CN=NCC1CC1 + [H][H] ⇌ CN=NCC(C)C,-38.1,-30.2